Geometry (calculated, gas phase, Å, at the energy minimum)

24
C12H7N3OS
N 2.1481 2.7453 -0.2820
C 3.3224 2.5299 1.8247
C -3.6867 -3.3672 -1.4285
C 0.4304 1.1417 -0.7716
H 4.0931 2.9373 2.4623
C 1.4189 1.6474 0.0777
S -3.0598 -3.8896 0.0809
C -1.9761 -2.5818 0.1640
H 2.7464 0.9139 3.1279
C -3.0808 -2.2262 -1.8525
C 3.0556 3.1488 0.5725
N -0.0269 -0.5833 0.8419
C 1.6082 0.9644 1.2962
H -3.3106 -1.7149 -2.7730
N 0.8836 -0.1309 1.6520
H -1.3144 -2.4630 1.0017
H -4.4638 -3.9290 -1.9178
C -0.2610 0.0283 -0.3482
C -2.0856 -1.7601 -0.9358
C 2.5982 1.4340 2.1927
O -1.5557 0.0670 -2.2895
H 0.2142 1.6018 -1.7241
H 3.6310 4.0189 0.2808
C -1.3288 -0.5328 -1.2526

Structure: O=C(c1ccsc1)c1cc2ncccc2nn1

36
C12H17N3O2S2
O 0.7473 0.2758 -0.8891
H -1.4722 0.1529 3.4697
C -1.0829 1.8691 1.2239
N 0.0217 -2.1579 -1.3519
H -2.2037 -4.0232 -1.4951
C 1.3784 2.7929 0.1115
H 2.9417 2.0102 -1.1087
H 1.9468 3.1951 -1.9400
H -2.0289 -0.0289 0.9054
C 1.9141 2.3528 -1.2461
H -0.3240 -1.3798 1.9163
C -1.1930 -4.2955 -1.7352
H 1.6274 0.7650 -2.6798
H -1.0821 2.5713 3.2970
N 1.0811 -4.1176 -2.0576
C -0.6323 0.0706 -0.6467
C -0.4828 0.4550 3.1205
C -1.0175 0.3692 0.7957
C -1.0181 -1.3731 -0.9683
C -0.5047 1.9112 2.6528
H -2.1321 2.1667 1.2440
H 1.8965 3.6902 0.4448
S -0.6771 -5.8202 -2.2380
H 0.9186 -0.1669 1.5966
O -2.1685 -1.7624 -0.8750
C -0.0789 -3.4955 -1.6980
H 0.5148 2.2976 2.6295
C -0.1352 -0.3085 1.8459
H 0.1614 1.6740 -2.2881
C 1.0771 1.2542 -1.8739
N 0.9228 -5.3581 -2.3716
S -0.4054 3.1432 0.1217
H 0.9337 -1.7291 -1.3793
H -1.2298 0.7003 -1.3106
H 0.2240 0.2863 3.9311
H 1.5618 2.0133 0.8463

Structure: O=C(Nc1csnn1)[C@@H]1OCCCS[C@@H]2CCC[C@@H]21

36
C12H17N3O2S2
H -2.5590 3.6203 0.2578
H 2.0756 -1.8156 0.1681
H -0.3481 0.2874 1.4716
C 3.4751 -0.1169 0.0472
C -2.1086 1.5534 0.2747
C 3.1255 1.3516 -0.2736
N -3.2201 -4.6911 -1.8270
C 1.0684 0.1110 -0.1350
H -0.1990 3.2629 1.2454
N -1.5254 -1.9632 -0.4916
C -0.7069 -1.5566 0.5154
C -0.3276 -0.0792 0.4408
C -0.4249 3.4791 0.1985
S 0.9747 2.9199 -0.8096
H 1.5609 1.7431 1.1692
C -1.9850 -3.2584 -0.6658
S -2.5498 -5.6533 -0.6367
H -0.4107 4.5632 0.0922
C 2.1546 -0.7765 0.4785
C -1.8069 2.9617 -0.1866
H -1.8650 -1.2552 -1.1248
H 1.0078 -0.0627 -1.2144
H 2.0534 -0.7647 1.5653
H 3.2442 1.5497 -1.3401
H 3.8781 -0.6117 -0.8350
H -3.1384 1.2910 0.0256
C -1.7004 -4.3803 0.0714
H -1.9277 3.0178 -1.2691
H -1.9981 1.4742 1.3601
O -1.2510 0.6203 -0.3698
C 1.6453 1.5128 0.1019
H 4.2282 -0.1942 0.8288
N -2.8344 -3.4662 -1.7134
H -1.0673 -4.4532 0.9358
O -0.2818 -2.2923 1.3875
H 3.7445 2.0721 0.2563

Structure: O=C(Nc1csnn1)[C@@H]1OCCCS[C@@H]2CCC[C@H]21

20
C5H10N2O3
C -0.1431 -0.6922 -0.0610
H -0.9384 -0.2578 3.8498
H 1.8270 0.0682 -0.0259
C 0.7564 1.0354 -1.6256
H -2.6460 -0.6808 3.5368
H 1.4655 -0.9914 -1.4048
H -1.3792 -2.5203 -2.0396
O 0.2364 0.7491 1.7742
H -2.0121 0.9292 3.0916
C -0.4360 -0.1314 1.2928
H -0.0149 0.7733 -2.3492
C -1.7844 -0.1297 3.1799
O -1.4880 -0.6830 1.8925
N -1.0115 -1.5056 -0.5370
H 0.3478 1.8158 -0.9838
H 2.6207 1.8603 -1.6979
O -0.6621 -1.9216 -1.8186
N 1.8924 1.5881 -2.3452
H 2.2929 0.8932 -2.9613
C 1.0766 -0.1988 -0.7678

Structure: COC(=O)/C(CCN)=N/O

20
C5H10N2O3
H 1.7608 1.0298 -1.6336
O -1.4087 -1.4248 -0.3592
C -0.0630 0.4599 -0.7749
H 2.0959 2.3705 0.6009
H 1.9131 -0.5126 1.0103
H -2.3123 2.1930 -1.6360
C 2.1760 0.3389 0.3829
O -2.0096 1.4489 -1.1112
C -2.1439 -2.2593 0.5498
N 1.9614 1.5425 1.1663
C 1.4086 0.2609 -0.9456
N -0.6406 1.4028 -1.4111
H 1.0107 1.5633 1.5126
H -1.4732 -2.6910 1.2876
H -2.5921 -3.0304 -0.0643
H -2.9061 -1.6730 1.0552
O -0.8019 -0.1631 1.4016
H 1.5887 -0.7129 -1.4098
H 3.2391 0.2466 0.1601
C -0.8031 -0.3900 0.2186

Structure: COC(=O)/C(CCN)=N\O

33
C13H17NO2
C 1.1780 -2.1032 -0.0870
C -0.2010 -1.4863 -2.0159
H -1.1166 1.1089 0.7574
H -0.9509 -0.7457 -2.2686
H 0.7587 -1.1293 -2.3809
H -2.3893 2.2542 0.3182
C -3.0861 0.7815 -1.7193
H 1.4831 -2.9963 -0.6309
C 2.2408 -0.0148 0.3725
H 0.9594 1.6517 3.0106
H 3.7838 0.6994 -0.9196
H -0.4378 -2.4324 -2.5080
O 2.2066 -1.1744 -0.3581
H -2.7255 -1.7254 -1.2217
H 0.7026 -0.4711 1.8215
C 2.5107 2.4002 1.7334
H -2.7055 0.9504 1.4785
H 1.0823 -2.3213 0.9723
C 3.1740 0.9275 -0.0573
H -3.1935 1.8437 -1.8902
O -1.0588 -1.8127 1.4737
C 1.4390 0.2417 1.4793
C 1.5858 1.4548 2.1515
H 2.6114 3.3372 2.2613
C -2.1844 1.2130 0.5568
H -3.2348 -1.4562 0.4493
H -3.3897 0.1144 -2.5154
H 4.0336 2.8520 0.2836
C -1.1665 -1.5816 0.2778
C -2.5064 -1.1715 -0.3094
N -0.1009 -1.6496 -0.5746
C 3.3069 2.1275 0.6231
C -2.6093 0.3134 -0.5640

Structure: C=C(C)CC(=O)N(C)COc1ccccc1